# Computed bond lengths and angles (gas phase, atoms numbered as in the SMILES, hydrogens last)

## N[C@](O)(C[N+](=O)[O-])c1ccco1

bond: length (Å)
N1-C2: 1.454
C2-O3: 1.395
C2-C4: 1.536
C4-N5: 1.491
N5=O6: 1.215
N5-O7: 1.227
C2-C8: 1.500
C8:C9: 1.354
C9:C10: 1.434
C10:C11: 1.353
C11:O12: 1.363
O12:C8: 1.363

angle: value (degrees)
N1-C2-O3: 109.4
N1-C2-C4: 107.6
N1-C2-C8: 114.4
O3-C2-C4: 112.0
O3-C2-C8: 105.7
C4-C2-C8: 107.8
C2-C4-N5: 110.3
C4-N5-O6: 118.2
C4-N5-O7: 116.8
O6-N5-O7: 125.0
C2-C8-C9: 133.5
C2-C8-O12: 115.7
C9-C8-O12: 110.7
C8-C9-C10: 105.9

## N[C@](O)(C[N+](=O)[O-])c1ccncc1

bond: length (Å)
N1-C2: 1.444
C2-O3: 1.414
C2-C4: 1.533
C4-N5: 1.499
N5=O6: 1.213
N5-O7: 1.230
C2-C8: 1.518
C8:C9: 1.389
C9:C10: 1.391
C10:N11: 1.334
N11:C12: 1.335
C12:C13: 1.389
C13:C8: 1.392

angle: value (degrees)
N1-C2-O3: 114.7
N1-C2-C4: 108.8
N1-C2-C8: 109.4
O3-C2-C4: 110.5
O3-C2-C8: 107.0
C4-C2-C8: 106.1
C2-C4-N5: 113.6
C4-N5-O6: 117.0
C4-N5-O7: 118.3
O6-N5-O7: 124.7
C2-C8-C9: 121.3
C2-C8-C13: 120.6
C9-C8-C13: 118.1
C8-C9-C10: 118.6

## N[C@](O)(C[SiH3])CCO

bond: length (Å)
N1-C2: 1.453
C2-O3: 1.426
C2-C4: 1.523
C4-Si5: 1.876
C2-C6: 1.534
C6-C7: 1.513
C7-O8: 1.432

angle: value (degrees)
N1-C2-O3: 112.9
N1-C2-C4: 108.5
N1-C2-C6: 109.3
O3-C2-C4: 105.7
O3-C2-C6: 109.8
C4-C2-C6: 110.7
C2-C4-Si5: 115.3
C2-C6-C7: 114.8
C6-C7-O8: 108.6

## N[C@](O)(C[SiH3])OC(F)(F)F

bond: length (Å)
N1-C2: 1.437
C2-O3: 1.383
C2-C4: 1.517
C4-Si5: 1.880
C2-O6: 1.452
O6-C7: 1.342
C7-F8: 1.336
C7-F9: 1.325
C7-F10: 1.339

angle: value (degrees)
N1-C2-O3: 108.9
N1-C2-C4: 117.4
N1-C2-O6: 108.0
O3-C2-C4: 107.2
O3-C2-O6: 111.4
C4-C2-O6: 104.0
C2-C4-Si5: 113.4
C2-O6-C7: 120.7
O6-C7-F8: 113.0
O6-C7-F9: 107.8
O6-C7-F10: 113.7
F8-C7-F9: 107.3
F8-C7-F10: 107.0
F9-C7-F10: 107.8

## N[C@](O)(C[SiH3])c1ccc(C(F)(F)F)cc1

bond: length (Å)
N1-C2: 1.442
C2-O3: 1.433
C2-C4: 1.529
C4-Si5: 1.882
C2-C6: 1.522
C6:C7: 1.395
C7:C8: 1.389
C8:C9: 1.390
C9-C10: 1.499
C10-F11: 1.342
C10-F12: 1.337
C10-F13: 1.338
C9:C14: 1.390
C14:C15: 1.389
C15:C6: 1.395

angle: value (degrees)
N1-C2-O3: 113.1
N1-C2-C4: 109.6
N1-C2-C6: 109.1
O3-C2-C4: 104.3
O3-C2-C6: 110.2
C4-C2-C6: 110.5
C2-C4-Si5: 114.4
C2-C6-C7: 119.9
C2-C6-C15: 120.9
C7-C6-C15: 119.1
C6-C7-C8: 120.6
C7-C8-C9: 119.7
C8-C9-C10: 120.0
C8-C9-C14: 120.2

## N[C@](O)(C[SiH3])c1ccccc1

bond: length (Å)
N1-C2: 1.443
C2-O3: 1.435
C2-C4: 1.530
C4-Si5: 1.881
C2-C6: 1.522
C6:C7: 1.396
C7:C8: 1.390
C8:C9: 1.391
C9:C10: 1.390
C10:C11: 1.391
C11:C6: 1.395

angle: value (degrees)
N1-C2-O3: 112.9
N1-C2-C4: 109.4
N1-C2-C6: 109.2
O3-C2-C4: 104.1
O3-C2-C6: 110.2
C4-C2-C6: 110.9
C2-C4-Si5: 114.4
C2-C6-C7: 119.8
C2-C6-C11: 121.1
C7-C6-C11: 119.0
C6-C7-C8: 120.5
C7-C8-C9: 120.2
C8-C9-C10: 119.6
C9-C10-C11: 120.3